Reaction energies, calculated (gas phase, 298.15 K, ±3 kJ/mol)

{"reaction": "NC(=O)c1nc(C(N)=O)c([N+](=O)[O-])s1 + O → NC(=O)c1csc(C(N)=O)n1 + O[N+](=O)[O-]", "type": "reverse of the nitration of the aromatic ring with nitric acid", "heat_of_reaction_kj_per_mol": 60.3, "delta_g_kj_per_mol": 55.2}
{"reaction": "Cc1nc(C(N)=O)cs1 + NC=O → NC(=O)c1csc(C(N)=O)n1 + C", "type": "reverse of the exchange of groups with methane", "heat_of_reaction_kj_per_mol": -33.3, "delta_g_kj_per_mol": -21.6}
{"reaction": "CCCc1nc(C(N)=O)cs1 → NC(=O)c1csc(C2CC2)n1 + [H][H]", "type": "reverse of the opening of the three-membered ring with hydrogen", "heat_of_reaction_kj_per_mol": 147.0, "delta_g_kj_per_mol": 114.1}
{"reaction": "N + O=C(O)c1csc(C2CC2)n1 → NC(=O)c1csc(C2CC2)n1 + O", "type": "reverse of the hydrolysis of the C(=O)-N bond", "heat_of_reaction_kj_per_mol": -17.2, "delta_g_kj_per_mol": -19.2}
{"reaction": "NC(=O)c1csc(C(=O)O)n1 + O → NC(=O)c1csc(C=O)n1 + OO", "type": "reverse of the oxidation of the C(=O)-H group with hydrogen peroxide", "heat_of_reaction_kj_per_mol": 355.9, "delta_g_kj_per_mol": 349.9}
{"reaction": "COC(O)c1nc(C(N)=O)cs1 → NC(=O)c1csc(C=O)n1 + CO", "type": "reverse of the addition of methanol to the carbonyl group", "heat_of_reaction_kj_per_mol": 41.7, "delta_g_kj_per_mol": -10.6}
{"reaction": "NC(=O)c1csc(C(Cl)c2ccccc2)n1 + Cl → NC(=O)c1csc(Cc2ccccc2)n1 + ClCl", "type": "reverse of the chlorination of a saturated carbon", "heat_of_reaction_kj_per_mol": 110.9, "delta_g_kj_per_mol": 107.9}
{"reaction": "NC(=O)c1csc(Cc2ccc(Cl)cc2)n1 + Cl → NC(=O)c1csc(Cc2ccccc2)n1 + ClCl", "type": "reverse of the chlorination of the aromatic ring", "heat_of_reaction_kj_per_mol": 122.1, "delta_g_kj_per_mol": 119.2}
{"reaction": "Cc1csc(Cl)n1 + NC=O → NC(=O)c1csc(Cl)n1 + C", "type": "reverse of the exchange of groups with methane", "heat_of_reaction_kj_per_mol": -40.2, "delta_g_kj_per_mol": -29.4}
{"reaction": "N + O=C(O)c1csc(Cl)n1 → NC(=O)c1csc(Cl)n1 + O", "type": "reverse of the hydrolysis of the C(=O)-N bond", "heat_of_reaction_kj_per_mol": -21.0, "delta_g_kj_per_mol": -22.7}
{"reaction": "Cc1csc([N+](=O)[O-])n1 + NC=O → NC(=O)c1csc([N+](=O)[O-])n1 + C", "type": "reverse of the exchange of groups with methane", "heat_of_reaction_kj_per_mol": -37.4, "delta_g_kj_per_mol": -26.0}
{"reaction": "NC(=O)c1nc([N+](=O)[O-])sc1[N+](=O)[O-] + O → NC(=O)c1csc([N+](=O)[O-])n1 + O[N+](=O)[O-]", "type": "reverse of the nitration of the aromatic ring with nitric acid", "heat_of_reaction_kj_per_mol": 53.6, "delta_g_kj_per_mol": 49.0}